Calculated reaction enthalpies from bond strengths (gas phase, 298.15 K, bond dissociation enthalpies in kJ/mol, from a machine-learned potential, ±2 kJ/mol)

Nc1cccc(Cl)c1 + chlorine (ClCl) → hydrogen chloride (Cl) + Nc1cc(Cl)cc(Cl)c1: ΔH -122 kJ/mol
  broken: H-C in Nc1cccc(Cl)c1 471, Cl-Cl in chlorine (ClCl) 242
  formed: H-Cl in hydrogen chloride (Cl) 431, C-Cl in Nc1cc(Cl)cc(Cl)c1 404

CCOC(=O)C(N)C=O + hydrogen peroxide (OO) → NC(C=O)C(=O)O + CCOO: ΔH -19 kJ/mol
  broken: C-O in CCOC(=O)C(N)C=O 422, O-O in hydrogen peroxide (OO) 210
  formed: C-O in NC(C=O)C(=O)O 466, O-O in CCOO 185

OCc1c[nH]cn1 + ammonia (N) → hydroxylamine (NO) + Cc1c[nH]cn1: ΔH 152 kJ/mol
  broken: O-C in OCc1c[nH]cn1 350, N-H in ammonia (N) 449
  formed: O-N in hydroxylamine (NO) 266, C-H in Cc1c[nH]cn1 381